Vibrations (calculated, isolated molecules, harmonic)

C#C/C=C(/CN)C1CC1, C8H11N

Harmonic vibrations (cm^-1): 65, 82, 125, 160, 230, 256, 272, 337, 354, 439, 477, 580, 611, 649, 668, 722, 799, 833, 842, 872, 905, 957, 981, 1006, 1056, 1083, 1089, 1108, 1143, 1177, 1209, 1222, 1264, 1310, 1358, 1427, 1442, 1462, 1505, 1517, 1654, 1664, 2153, 3003, 3064, 3152, 3157, 3167, 3174, 3242, 3261, 3462, 3497, 3585
Zero-point energy: 107.0 kcal/mol
Entropy at 298.15 K (vibrations below 60 cm^-1 counted as 60): 402.0 J/(mol K)
Rotational constants (GHz): 2.377, 1.164, 0.873

COCO[C@@]1(Cl)CCC[C@@H]([N+](=O)[O-])N1, C7H13ClN2O4

Harmonic vibrations (cm^-1): 26, 49, 76, 94, 122, 143, 159, 213, 229, 247, 305, 314, 338, 352, 410, 450, 454, 489, 503, 563, 584, 638, 681, 778, 822, 839, 890, 913, 921, 950, 972, 990, 1051, 1078, 1103, 1128, 1172, 1177, 1189, 1196, 1201, 1247, 1251, 1290, 1316, 1332, 1344, 1370, 1378, 1390, 1402, 1416, 1444, 1476, 1482, 1492, 1499, 1502, 1505, 1515, 1523, 1616, 3011, 3025, 3058, 3059, 3060, 3063, 3103, 3110, 3135, 3141, 3144, 3160, 3523
Zero-point energy: 137.5 kcal/mol
Entropy at 298.15 K (vibrations below 60 cm^-1 counted as 60): 491.9 J/(mol K)
Rotational constants (GHz): 0.749, 0.528, 0.382

COCO[C@@]1(Cl)CCC[C@H]([N+](=O)[O-])N1, C7H13ClN2O4

Harmonic vibrations (cm^-1): 47, 52, 74, 90, 118, 138, 168, 184, 219, 233, 288, 305, 338, 353, 406, 420, 452, 490, 539, 571, 641, 694, 730, 753, 825, 853, 897, 904, 926, 958, 967, 1000, 1035, 1062, 1080, 1121, 1151, 1180, 1185, 1196, 1207, 1224, 1245, 1262, 1311, 1322, 1351, 1354, 1374, 1379, 1383, 1417, 1441, 1463, 1479, 1484, 1494, 1500, 1503, 1510, 1520, 1621, 3017, 3039, 3050, 3055, 3065, 3084, 3104, 3109, 3127, 3146, 3154, 3161, 3536
Zero-point energy: 137.4 kcal/mol
Entropy at 298.15 K (vibrations below 60 cm^-1 counted as 60): 494.3 J/(mol K)
Rotational constants (GHz): 0.696, 0.520, 0.417

COC(=O)[C@@H](CO)C[SiH3], C5H12O3Si

Harmonic vibrations (cm^-1): 36, 62, 106, 142, 151, 164, 217, 230, 275, 298, 313, 383, 512, 534, 568, 623, 709, 760, 786, 845, 891, 929, 948, 963, 976, 994, 1034, 1092, 1125, 1169, 1185, 1209, 1222, 1225, 1265, 1330, 1394, 1406, 1450, 1460, 1482, 1497, 1506, 1511, 1772, 2248, 2249, 2253, 3010, 3034, 3059, 3068, 3088, 3096, 3152, 3185, 3772
Zero-point energy: 105.7 kcal/mol
Entropy at 298.15 K (vibrations below 60 cm^-1 counted as 60): 437.3 J/(mol K)
Rotational constants (GHz): 1.439, 1.193, 0.740

C1CCN[C@@H]2[C@@H](CC1)CCC[C@@H]1CCCC[C@H]12, C16H29N

Harmonic vibrations (cm^-1): 51, 60, 89, 133, 148, 163, 218, 230, 241, 250, 268, 288, 304, 336, 358, 376, 401, 435, 450, 457, 473, 507, 522, 525, 547, 616, 676, 753, 765, 783, 823, 830, 851, 868, 881, 892, 907, 939, 951, 963, 970, 986, 994, 1003, 1030, 1039, 1048, 1076, 1082, 1100, 1114, 1119, 1122, 1129, 1133, 1143, 1154, 1172, 1187, 1197, 1205, 1222, 1237, 1251, 1262, 1263, 1277, 1288, 1293, 1305, 1318, 1323, 1328, 1341, 1346, 1358, 1369, 1375, 1378, 1379, 1381, 1387, 1388, 1392, 1394, 1396, 1400, 1402, 1404, 1418, 1480, 1484, 1487, 1492, 1495, 1496, 1500, 1503, 1506, 1508, 1510, 1514, 1521, 2946, 2969, 2996, 3002, 3003, 3005, 3014, 3014, 3015, 3016, 3019, 3020, 3030, 3031, 3032, 3039, 3050, 3052, 3055, 3056, 3065, 3069, 3069, 3071, 3075, 3075, 3089, 3112, 3573
Zero-point energy: 272.0 kcal/mol
Entropy at 298.15 K (vibrations below 60 cm^-1 counted as 60): 514.0 J/(mol K)
Rotational constants (GHz): 0.731, 0.347, 0.257

C1CCN[C@@H]2[C@@H](CC1)CCC[C@H]1CCCC[C@H]12, C16H29N

Harmonic vibrations (cm^-1): 40, 70, 114, 129, 149, 192, 218, 226, 256, 258, 295, 312, 321, 346, 355, 372, 391, 412, 458, 470, 478, 515, 526, 561, 600, 621, 726, 765, 780, 802, 804, 832, 834, 851, 856, 885, 905, 914, 928, 942, 961, 973, 984, 1007, 1031, 1038, 1055, 1071, 1074, 1088, 1092, 1112, 1120, 1127, 1133, 1144, 1156, 1166, 1184, 1194, 1212, 1238, 1247, 1258, 1270, 1272, 1285, 1296, 1302, 1310, 1320, 1330, 1341, 1344, 1354, 1365, 1370, 1372, 1375, 1382, 1386, 1388, 1390, 1397, 1403, 1404, 1410, 1414, 1424, 1443, 1472, 1484, 1486, 1487, 1488, 1492, 1492, 1498, 1499, 1507, 1511, 1517, 1523, 2958, 3002, 3002, 3009, 3011, 3011, 3014, 3018, 3020, 3024, 3025, 3028, 3030, 3034, 3040, 3046, 3047, 3052, 3054, 3059, 3060, 3063, 3070, 3070, 3075, 3075, 3078, 3082, 3558
Zero-point energy: 272.5 kcal/mol
Entropy at 298.15 K (vibrations below 60 cm^-1 counted as 60): 506.0 J/(mol K)
Rotational constants (GHz): 0.743, 0.358, 0.287